Electron affinities of radicals (calculated, gas phase, 298.15 K, machine-learned potential, ±0.02 eV)

radical,anion,electron affinity (eV)
CC([NH])(C#N)CCO,CC([NH-])(C#N)CCO,2.317
CC(N)(C#N)CC[O],CC(N)(C#N)CC[O-],2.617